## Computed proton affinities (gas phase, 298.15 K, from a machine-learned potential, ±0.02 eV)

### NC(=O)c1ccc(C(N)=O)nc1

{"ion_formed": "NC(=O)c1ccc(C(N)=O)[nH+]c1", "atom": "N", "proton_affinity_ev": 9.447}
{"ion_formed": "NC(=O)c1ccc(C(N)=[OH+])nc1", "atom": "O", "proton_affinity_ev": 9.182}
{"ion_formed": "NC(=O)c1ccc(C(N)=[OH+])cn1", "atom": "O", "proton_affinity_ev": 8.874}

### NC(=O)c1ccc(C2CC2)nc1

{"ion_formed": "NC(=O)c1ccc(C2CC2)[nH+]c1", "atom": "N", "proton_affinity_ev": 9.712}
{"ion_formed": "NC(=[OH+])c1ccc(C2CC2)nc1", "atom": "O", "proton_affinity_ev": 9.118}

### NC(=O)c1ccc(C=O)nc1

{"ion_formed": "NC(=O)c1ccc(C=O)[nH+]c1", "atom": "N", "proton_affinity_ev": 9.361}
{"ion_formed": "NC(=[OH+])c1ccc(C=O)nc1", "atom": "O", "proton_affinity_ev": 8.780}
{"ion_formed": "NC(=O)c1ccc(C=[OH+])nc1", "atom": "O", "proton_affinity_ev": 8.600}

### NC(=O)c1ccc(CO)nc1

{"ion_formed": "NC(=O)c1ccc(CO)[nH+]c1", "atom": "N", "proton_affinity_ev": 9.754}
{"ion_formed": "NC(=[OH+])c1ccc(CO)nc1", "atom": "O", "proton_affinity_ev": 9.056}

### NC(=O)c1ccc(Cc2ccccc2)cn1

{"ion_formed": "NC(=O)c1ccc(Cc2ccccc2)c[nH+]1", "atom": "N", "proton_affinity_ev": 9.783}
{"ion_formed": "NC(=[OH+])c1ccc(Cc2ccccc2)cn1", "atom": "O", "proton_affinity_ev": 9.448}

### NC(=O)c1ccc(Cl)nc1

{"ion_formed": "NC(=O)c1ccc(Cl)[nH+]c1", "atom": "N", "proton_affinity_ev": 9.254}
{"ion_formed": "NC(=[OH+])c1ccc(Cl)nc1", "atom": "O", "proton_affinity_ev": 8.861}

### NC(=O)c1ccc(N)cn1

{"ion_formed": "NC(=O)c1ccc(N)c[nH+]1", "atom": "N", "proton_affinity_ev": 9.785}
{"ion_formed": "NC(=[OH+])c1ccc(N)cn1", "atom": "O", "proton_affinity_ev": 9.642}
{"ion_formed": "NC(=O)c1ccc([NH3+])cn1", "atom": "N", "proton_affinity_ev": 8.659}

### NC(=O)c1ccc(N)nc1

{"ion_formed": "NC(=O)c1ccc(N)[nH+]c1", "atom": "N", "proton_affinity_ev": 9.667}
{"ion_formed": "NC(=[OH+])c1ccc(N)nc1", "atom": "O", "proton_affinity_ev": 9.403}
{"ion_formed": "NC(=O)c1ccc([NH3+])nc1", "atom": "N", "proton_affinity_ev": 8.845}